Computed electron affinities of radicals (gas phase, 298.15 K, ±2 kJ/mol)

radical: anion; electron affinity (kJ/mol)
C1COC2OC[N]C2C1: C1COC2OC[N-]C2C1; 119